Computed vibrations (gas phase, harmonic)

CCc1cc(C(=O)OC)n[nH]1, C7H10N2O2

Vibrational wavenumbers, cm⁻¹: 16, 48, 93, 126, 141, 162, 213, 240, 296, 350, 367, 426, 514, 564, 653, 676, 717, 784, 796, 823, 845, 974, 976, 1026, 1049, 1068, 1094, 1138, 1185, 1196, 1222, 1259, 1279, 1338, 1364, 1417, 1446, 1467, 1485, 1495, 1496, 1506, 1508, 1514, 1523, 1618, 1777, 3044, 3047, 3065, 3098, 3124, 3130, 3145, 3180, 3279, 3667
Zero-point energy: 449 kJ/mol
Entropy at 298.15 K (vibrations below 60 cm^-1 counted as 60): 436.7 J/(mol K)
Rotational constants (GHz): 3.505, 0.522, 0.476

CCc1cc(C2CC2)[nH]n1, C8H12N2

Vibrational wavenumbers, cm⁻¹: 22, 40, 100, 145, 178, 226, 332, 364, 410, 465, 510, 589, 681, 707, 727, 792, 800, 813, 836, 908, 940, 974, 1008, 1034, 1058, 1070, 1085, 1097, 1100, 1132, 1176, 1183, 1207, 1226, 1264, 1297, 1354, 1397, 1413, 1450, 1472, 1476, 1490, 1504, 1506, 1515, 1529, 1628, 3040, 3043, 3096, 3118, 3123, 3149, 3155, 3159, 3239, 3252, 3257, 3681
Zero-point energy: 500 kJ/mol
Entropy at 298.15 K (vibrations below 60 cm^-1 counted as 60): 409.5 J/(mol K)
Rotational constants (GHz): 3.454, 0.715, 0.634